# Computed conformers (isolated molecules, atoms numbered as in the SMILES, hydrogens last, ±0.4 kJ/mol)

## C[C@H]1C[C@H](C#N)C[C@H]2CCSC[C@@H]21

| conformer | shape | relative energy (kJ/mol) |
| --- | --- | --- |
| 1 | C1 on C2 equatorial; C5 on C4 axial; C9 on C8 equatorial; C12 on C13 equatorial; C7 on C8 equatorial; C2 on C13 equatorial | 0.00 |
| 2 | differs in other angles | 25.69 |
| 3 | differs in other angles | 29.46 |
| 4 | differs in other angles | 29.86 |

## C[C@H]1C[C@@H](C#N)C[C@H]2CCSC[C@H]21

| conformer | shape | relative energy (kJ/mol) |
| --- | --- | --- |
| 1 | C1 on C2 equatorial; C5 on C4 equatorial; C9 on C8 equatorial; C12 on C13 axial; C7 on C8 axial; C2 on C13 equatorial | 0.00 |
| 2 | differs in other angles | 17.62 |